# Computed isomers of C7H9F3N2 (isolated molecules, 298.15 K, ±2 kJ/mol)

{"isomer": "N#CC1CCN(C(F)(F)F)CC1", "relative_enthalpy_kj_per_mol": 0}
{"isomer": "N#C[C@H]1CCC[C@H](C(F)(F)F)N1", "relative_enthalpy_kj_per_mol": 5}
{"isomer": "N#CN1CCC(C(F)(F)F)CC1", "relative_enthalpy_kj_per_mol": 24}
{"isomer": "CN(C)c1ccc(C(F)(F)F)[nH]1", "relative_enthalpy_kj_per_mol": 54}
{"isomer": "C=CC[C@](N)(C#N)CC(F)(F)F", "relative_enthalpy_kj_per_mol": 71}
{"isomer": "C=CCC[C@](N)(C#N)C(F)(F)F", "relative_enthalpy_kj_per_mol": 86}
{"isomer": "CN(/C=C/C(F)(F)F)CCC#N", "relative_enthalpy_kj_per_mol": 89}
{"isomer": "C#CN1CCN(C(F)(F)F)CC1", "relative_enthalpy_kj_per_mol": 210}